Computed isomers of C11H16N2O2S2 (isolated molecules, 298.15 K, machine-learned potential, ±0.3 kcal/mol)

| isomer | ΔH relative to the lowest isomer listed (kcal/mol) |
| --- | --- |
| Nc1ccc(NC(=O)[C@@H]2C[C@@H](CO)C[C@H]2S)s1 | 2.5 |
| Nc1ccc(NC(=O)[C@@H]2C[C@H](CO)C[C@H]2S)s1 | 0.0 |
| Nc1ccc(NC(=O)[C@@H]2C[C@@H](CO)C[C@@H]2S)s1 | 3.5 |
| Nc1ccc(NC(=O)[C@@H]2C[C@H](CO)C[C@@H]2S)s1 | 3.1 |